Geometry and vibrations (calculated, isolated molecules, Å, at the energy minimum)

Nc1ccc([C@H]2CCCC2=O)cc1, C11H13NO:

26
C11H13NO
N -3.359 -3.066 0.579
C -2.283 -2.186 0.418
C -2.181 -1.380 -0.713
C -1.078 -0.554 -0.896
C -0.047 -0.506 0.039
C 1.158 0.376 -0.141
C 1.245 1.237 -1.401
C 2.319 2.274 -1.058
C 1.995 2.653 0.385
C 1.392 1.393 0.988
O 1.155 1.223 2.157
C -0.152 -1.324 1.167
C -1.248 -2.150 1.356
H -4.195 -2.779 0.098
H -3.558 -3.293 1.539
H -2.965 -1.404 -1.460
H -1.030 0.051 -1.790
H 2.060 -0.251 -0.110
H 0.293 1.747 -1.566
H 1.474 0.658 -2.293
H 3.307 1.813 -1.112
H 2.314 3.125 -1.735
H 2.835 3.001 0.982
H 1.221 3.423 0.422
H 0.630 -1.303 1.912
H -1.304 -2.778 2.236

Harmonic vibrations (cm^-1): 35, 59, 87, 145, 192, 250, 267, 312, 332, 383, 416, 419, 504, 519, 552, 578, 620, 645, 652, 702, 742, 817, 826, 839, 852, 878, 920, 938, 952, 969, 970, 1021, 1035, 1073, 1096, 1140, 1154, 1166, 1191, 1206, 1230, 1238, 1298, 1303, 1305, 1310, 1334, 1347, 1358, 1376, 1458, 1466, 1501, 1514, 1561, 1632, 1657, 1676, 1800, 2980, 3041, 3048, 3053, 3110, 3116, 3126, 3171, 3172, 3197, 3204, 3564, 3665
Zero-point energy: 5.968 eV
Entropy at 298.15 K (vibrations below 60 cm^-1 counted as 60): 440.7 J/(mol K)
Rotational constants (GHz): 2.088, 0.440, 0.383

N#CCc1ccc(-c2ccccc2)[nH]1, C12H10N2:

24
C12H10N2
N 1.211 1.913 3.898
C 0.748 2.530 3.037
C 0.194 3.244 1.886
C -0.298 2.293 0.837
C -1.199 2.484 -0.182
C -1.246 1.282 -0.933
C -0.376 0.385 -0.348
C -0.058 -1.000 -0.684
C 0.433 -1.889 0.277
C 0.736 -3.203 -0.060
C 0.542 -3.654 -1.360
C 0.045 -2.780 -2.322
C -0.246 -1.464 -1.990
N 0.193 1.022 0.728
H 0.974 3.900 1.496
H -0.624 3.878 2.225
H -1.761 3.384 -0.362
H -1.874 1.079 -1.783
H 0.555 -1.568 1.304
H 1.113 -3.875 0.697
H 0.775 -4.676 -1.622
H -0.105 -3.120 -3.337
H -0.606 -0.782 -2.748
H 0.873 0.616 1.347

Harmonic vibrations (cm^-1): 23, 44, 75, 92, 138, 207, 280, 307, 346, 348, 408, 444, 493, 505, 529, 625, 627, 678, 681, 705, 740, 770, 789, 851, 856, 924, 938, 944, 953, 986, 1004, 1010, 1016, 1048, 1060, 1092, 1102, 1174, 1204, 1222, 1242, 1279, 1307, 1323, 1338, 1357, 1430, 1473, 1487, 1492, 1512, 1558, 1620, 1636, 1660, 2299, 3050, 3107, 3172, 3183, 3192, 3200, 3210, 3245, 3260, 3645
Zero-point energy: 5.177 eV
Entropy at 298.15 K (vibrations below 60 cm^-1 counted as 60): 452.2 J/(mol K)
Rotational constants (GHz): 1.507, 0.388, 0.312

C=CCCCC(N)=O, C6H11NO:

19
C6H11NO
C 1.305 -1.986 -0.382
C 0.133 -1.610 -0.895
C -0.166 -0.245 -1.429
C -1.332 0.430 -0.703
C -1.055 0.644 0.781
C 0.113 1.588 0.976
N 1.100 1.141 1.800
O 0.157 2.683 0.448
H 1.466 -2.990 -0.016
H 2.139 -1.297 -0.335
H -0.680 -2.330 -0.930
H -0.415 -0.320 -2.490
H 0.726 0.382 -1.356
H -1.529 1.398 -1.161
H -2.233 -0.177 -0.813
H -1.919 1.110 1.256
H -0.873 -0.307 1.281
H 1.138 0.180 2.078
H 1.926 1.706 1.890

Harmonic vibrations (cm^-1): 18, 51, 95, 145, 203, 268, 316, 392, 429, 444, 534, 594, 649, 705, 779, 854, 886, 934, 936, 978, 1020, 1040, 1089, 1098, 1140, 1198, 1241, 1294, 1311, 1323, 1362, 1387, 1420, 1459, 1481, 1489, 1496, 1629, 1691, 1766, 3033, 3045, 3056, 3079, 3100, 3111, 3132, 3141, 3231, 3601, 3742
Zero-point energy: 4.489 eV
Entropy at 298.15 K (vibrations below 60 cm^-1 counted as 60): 396.9 J/(mol K)
Rotational constants (GHz): 2.948, 1.423, 1.140

COCN(N)C(=O)O, C3H8N2O3:

16
C3H8N2O3
C -1.389 1.437 -0.284
O -1.641 0.046 -0.142
C -0.658 -0.749 -0.752
N 0.578 -0.763 -0.009
N 0.504 -1.133 1.349
C 1.607 0.108 -0.360
O 1.672 0.640 -1.436
O 2.528 0.265 0.593
H -2.247 1.954 0.132
H -0.489 1.741 0.255
H -1.268 1.703 -1.336
H -1.066 -1.757 -0.773
H -0.421 -0.404 -1.757
H -0.331 -0.719 1.751
H 0.416 -2.140 1.405
H 2.205 -0.231 1.365

Harmonic vibrations (cm^-1): 69, 88, 122, 180, 225, 295, 363, 402, 448, 500, 597, 664, 766, 786, 830, 939, 966, 1059, 1125, 1173, 1185, 1229, 1249, 1298, 1329, 1385, 1415, 1458, 1481, 1500, 1504, 1514, 1693, 1835, 3023, 3076, 3090, 3140, 3154, 3466, 3556, 3620
Zero-point energy: 3.583 eV
Entropy at 298.15 K (vibrations below 60 cm^-1 counted as 60): 380.0 J/(mol K)
Rotational constants (GHz): 3.032, 1.673, 1.355

O=C(O)CC(=O)NO, C3H5NO4:

13
C3H5NO4
O -0.900 0.854 -1.473
C 0.279 0.847 -1.219
O 1.174 1.533 -1.944
C 0.962 0.097 -0.109
C 0.097 -0.541 0.953
O 0.548 -0.815 2.060
N -1.158 -0.880 0.617
O -1.946 -1.371 1.649
H 0.681 1.976 -2.647
H 1.659 0.763 0.395
H 1.570 -0.684 -0.568
H -1.666 -0.377 -0.094
H -1.300 -1.402 2.379

Harmonic vibrations (cm^-1): 33, 60, 183, 228, 296, 367, 406, 460, 484, 550, 633, 655, 686, 735, 908, 966, 996, 1104, 1167, 1231, 1289, 1306, 1422, 1442, 1458, 1590, 1717, 1808, 3071, 3131, 3584, 3601, 3765
Zero-point energy: 2.562 eV
Entropy at 298.15 K (vibrations below 60 cm^-1 counted as 60): 373.3 J/(mol K)
Rotational constants (GHz): 4.494, 1.251, 0.994

CCO[C@]12CC[C@]1(C(N)=O)C[C@H](O)N2, C9H16N2O3:

30
C9H16N2O3
C 0.784 -3.345 -0.845
C 0.283 -2.350 0.174
O 0.153 -1.094 -0.471
C -0.314 -0.041 0.413
C -1.845 -0.243 0.538
C -1.915 0.443 -0.877
C -0.594 1.163 -0.461
C -1.053 2.461 0.234
N -0.650 2.709 1.498
O -1.727 3.249 -0.407
C 0.806 1.428 -1.016
C 1.700 1.018 0.212
O 2.740 0.146 -0.149
N 0.779 0.400 1.234
H 0.898 -4.327 -0.387
H 1.751 -3.039 -1.241
H 0.083 -3.425 -1.674
H -0.679 -2.671 0.583
H 0.990 -2.280 1.009
H -2.288 0.388 1.305
H -2.207 -1.262 0.634
H -2.750 1.107 -1.070
H -1.788 -0.277 -1.677
H -0.070 2.034 1.973
H -0.907 3.589 1.904
H 1.050 0.777 -1.852
H 0.979 2.460 -1.311
H 2.190 1.876 0.665
H 2.321 -0.560 -0.654
H 1.281 -0.334 1.717

Harmonic vibrations (cm^-1): 25, 46, 99, 105, 125, 207, 238, 262, 274, 300, 312, 360, 385, 399, 406, 451, 475, 498, 535, 585, 620, 645, 685, 728, 748, 777, 814, 821, 832, 849, 863, 884, 918, 950, 962, 978, 1047, 1086, 1097, 1109, 1123, 1136, 1146, 1164, 1172, 1188, 1209, 1218, 1239, 1253, 1269, 1278, 1313, 1320, 1340, 1381, 1396, 1406, 1433, 1457, 1484, 1494, 1495, 1500, 1506, 1534, 1592, 1742, 2994, 3044, 3048, 3088, 3092, 3111, 3118, 3126, 3136, 3146, 3153, 3188, 3512, 3532, 3699, 3779
Zero-point energy: 7.009 eV
Entropy at 298.15 K (vibrations below 60 cm^-1 counted as 60): 474.4 J/(mol K)
Rotational constants (GHz): 1.184, 0.581, 0.476